# Reaction thermochemistry, calculated (isolated molecules, 298.15 K, ±4 kJ/mol)

| reaction | type | ΔH (kJ/mol) |
| --- | --- | --- |
| Cc1cccc(-c2ccc([N+](=O)[O-])cc2)c1 + chlorine, ClCl -> O=[N+]([O-])c1ccc(-c2cccc(CCl)c2)cc1 + hydrogen chloride, Cl | chlorination of a saturated carbon | -112 |
| Cc1cccc(-c2ccc([N+](=O)[O-])cc2)c1 + chlorine, ClCl -> Cc1cc(-c2ccc([N+](=O)[O-])cc2)ccc1Cl + hydrogen chloride, Cl | chlorination of the aromatic ring | -125 |